Reaction thermochemistry, calculated (isolated molecules, 298.15 K, ±0.6 kcal/mol)

{"reaction": "NC1C=CCCC1 + Cl → NC1CCCC(Cl)C1", "type": "addition of hydrogen chloride to the C=C bond", "delta_h_kcal_per_mol": -17.2}
{"reaction": "NC1C=CCCC1 + Cl → NC1CCCCC1Cl", "type": "addition of hydrogen chloride to the C=C bond", "delta_h_kcal_per_mol": -18.2}
{"reaction": "CSc1ccc(N)nn1 + ClCl → CSc1cc(Cl)c(N)nn1 + Cl", "type": "chlorination of the aromatic ring", "delta_h_kcal_per_mol": -29.3}
{"reaction": "CSc1ccc(N)nn1 + ClCl → CSc1nnc(N)cc1Cl + Cl", "type": "chlorination of the aromatic ring", "delta_h_kcal_per_mol": -28.4}